Isomers of C9H8FN3S, calculated (isolated molecules, 298.15 K, from a machine-learned potential, ±0.03 eV)

isomer: relative enthalpy (eV)
- N#CCNC(=S)Nc1ccc(F)cc1: 0.231
- N#Cc1ccc(NC(=S)NCF)cc1: 0.000